**Reaction enthalpies from bond strengths, calculated (isolated molecules, 298.15 K, bond dissociation enthalpies in kcal/mol, from a machine-learned potential, ±0.6 kcal/mol)**

CC(C(N)=O)C(=O)NC[N+](=O)[O-] + hydrogen chloride (Cl) → O=[N+]([O-])CCl + CC(C(N)=O)C(N)=O: ΔH 11.5 kcal/mol
  broken: C-N in CC(C(N)=O)C(=O)NC[N+](=O)[O-] 100.0, Cl-H in hydrogen chloride (Cl) 103.0
  formed: C-Cl in O=[N+]([O-])CCl 77.2, N-H in CC(C(N)=O)C(N)=O 114.3